## Electron affinities of radicals (calculated, isolated molecules, 298.15 K, ±3 kJ/mol)

{"radical": "N#CC(=O)[C]1CNC2CCCC2(C(F)F)C1", "anion": "N#CC(=O)[C-]1CNC2CCCC2(C(F)F)C1", "electron_affinity_kj_per_mol": 265}
{"radical": "N#CC(=O)C1C[N]C2CCCC2(C(F)F)C1", "anion": "N#CC(=O)C1C[N-]C2CCCC2(C(F)F)C1", "electron_affinity_kj_per_mol": 203}